# Calculated bond lengths and angles of C[C@@H](C/C(=N/O)Nc1nnoc1F)c1c[nH]nc1CN (isolated molecules, atoms numbered as in the SMILES, hydrogens last)

bond,length (Å)
C1-C2,1.524
C2-C3,1.542
C3-C4,1.492
C4=N5,1.283
N5-O6,1.421
C4-N7,1.386
N7-C8,1.387
C8:N9,1.378
N9:N10,1.245
N10:O11,1.489
O11:C12,1.305
C12-F13,1.296
C2-C14,1.498
C14:C15,1.378
C15:N16,1.353
N16:N17,1.342
N17:C18,1.331
C18-C19,1.493
C19-N20,1.469
C12:C8,1.360
C18:C14,1.418

angle,value (degrees)
C1-C2-C3,110.8
C1-C2-C14,112.2
C3-C2-C14,109.4
C2-C3-C4,112.9
C3-C4-N5,118.0
C3-C4-N7,119.6
N5-C4-N7,122.2
C4-N5-O6,109.6
C4-N7-C8,121.9
N7-C8-N9,125.6
N7-C8-C12,129.5
N9-C8-C12,104.9
C8-N9-N10,112.1
N9-N10-O11,107.2